## Calculated bond dissociation enthalpies of ClC1CSCS1 (gas phase, 298.15 K, from a machine-learned potential, ±1.8 kJ/mol)

bond	radicals formed	bond dissociation enthalpy (kJ/mol)
C-Cl	[Cl] + [CH]1CSCS1	312.9
C-H	Cl[C]1CSCS1 + [H]	385.5
C-H	ClC1[CH]SCS1 + [H]	373.8
C-H	ClC1CS[CH]S1 + [H]	365.8